Heats of reaction, calculated (gas phase, 298.15 K, machine-learned potential, ±0.03 eV)

reaction: type | ΔH (eV)
COCC(=O)C=C(O)S + 1,3-butadiene, C=CC=C = COCC(=O)C1CC=CCC1(O)S: Diels-Alder reaction with 1,3-butadiene | -1.127
C=CS(=O)(=O)CCC=O + 1,3-butadiene, C=CC=C = O=CCCS(=O)(=O)C1CC=CCC1: Diels-Alder reaction with 1,3-butadiene | -1.889
C#CC1OC1CCl + hydrogen, [H][H] = C=CC1OC1CCl: hydrogenation of the C#C bond to C=C | -1.883